Isomers, computed (isolated molecules, 298.15 K):

**C12H9NO3 (±0.7 kcal/mol)**

| isomer | ΔH relative to the lowest isomer listed (kcal/mol) |
| --- | --- |
| N#Cc1ccc(/C=C/C(=O)CC(=O)O)cc1 | 0.0 |
| N#Cc1ccc(C(=C=O)CCC(=O)O)cc1 | 3.9 |
| N#Cc1ccc([C@H](C=O)/C=C\C(=O)O)cc1 | 7.5 |
| N#Cc1ccc(/C=C/[C@H](C=O)C(=O)O)cc1 | 8.1 |
| CC(=O)OCC(=C=O)c1ccc(C#N)cc1 | 11.5 |
| N#Cc1ccc(C(=O)CCC(=O)C=O)cc1 | 14.0 |
| CC(=O)OC(=C=O)Cc1ccc(C#N)cc1 | 22.5 |
| C#CCOC(=O)OCc1ccc(C#N)cc1 | 41.1 |
| O=C1C=CC=C[C@H]1c1ccc([N+](=O)[O-])cc1 | 75.3 |
| C#CCC(=O)/C=C/c1ccc([N+](=O)[O-])cc1 | 109.8 |
| C#C/C=C\[C@H](C=O)c1ccc([N+](=O)[O-])cc1 | 116.5 |
| C#CCC(=C=O)Cc1ccc([N+](=O)[O-])cc1 | 118.7 |

**C4H4N4O2 (±0.2 kcal/mol)**

| isomer | ΔH relative to the lowest isomer listed (kcal/mol) |
| --- | --- |
| O=C/C(=N/O)c1c[nH]nn1 | 0.0 |
| O=C/C(=N\O)c1c[nH]nn1 | 5.6 |

**C8H8O3 (±0.5 kcal/mol)**

| isomer | ΔH relative to the lowest isomer listed (kcal/mol) |
| --- | --- |
| O=C(O)/C=C/Cc1ccco1 | 0.0 |
| COC(=O)/C=C/c1ccco1 | 6.0 |
| C=CC(=O)OCc1ccco1 | 12.1 |
| O=CC/C(O)=C/c1ccco1 | 14.9 |
| C#C/C=C/C(=O)COC(C)=O | 35.3 |
| CC#C/C=C/C(=O)OCC=O | 38.5 |
| C#CCC(=O)/C=C/C(=O)OC | 40.0 |
| C#C/C=C/C(=O)OC[C@H]1CO1 | 64.3 |

**C12H10F4S (±0.3 kcal/mol)**

| isomer | ΔH relative to the lowest isomer listed (kcal/mol) |
| --- | --- |
| C=C[C@H](S/C=C/C(F)(F)F)c1ccc(F)cc1 | 0.0 |
| C=C[C@H](S/C=C\C(F)(F)F)c1ccc(F)cc1 | 1.8 |

**C13H20FNO2S (±0.3 kcal/mol)**

| isomer | ΔH relative to the lowest isomer listed (kcal/mol) |
| --- | --- |
| CC[C@H](F)[C@@](C)(CS(C)(=O)=O)c1cccnc1C | 0.0 |
| CC[C@H](F)[C@](C)(CS(C)(=O)=O)c1cccnc1C | 0.8 |

**C10H12ClNO (±0.2 kcal/mol)**

| isomer | ΔH relative to the lowest isomer listed (kcal/mol) |
| --- | --- |
| C/N=C(/COC)c1ccc(Cl)cc1 | 0.0 |
| C/N=C(\COC)c1ccc(Cl)cc1 | 0.1 |